# Conformers of FCc1cc(-c2ccc(C(F)(F)F)cc2)n[nH]1, computed (gas phase, atoms numbered as in the SMILES, hydrogens last, machine-learned potential, ±0.004 eV)

conformer: shape, relative energy (eV)
1: F1-C2-C3-C4 179°; C4-C5-C6-C7 -179°; C8-C9-C10-F11 151°, 0.000
2: F1-C2-C3-C4 0°; C4-C5-C6-C7 180°; C8-C9-C10-F11 -30°, 0.079